**Enthalpies of isomers of C7H13NO (computed, gas phase, 298.15 K, from a machine-learned potential, ±0.19 kcal/mol)**

{"isomer": "NCCO/C=C\\C1CC1", "relative_enthalpy_kcal_per_mol": 0.2}
{"isomer": "NCCO/C=C/C1CC1", "relative_enthalpy_kcal_per_mol": 0.0}